Calculated bond dissociation enthalpies (isolated molecules, 298.15 K, some bonds left out, ±2 kJ/mol)

**C=C(C)C1NC1c1ccc([N+](=O)[O-])cc1**

| bond | radicals formed | bond dissociation enthalpy (kJ/mol) |
| --- | --- | --- |
| C-N | C=C(C)C1NC1c1cc[c]cc1 + O=[N+][O-] | 316 |
| C-H | [CH2]C(=C)C1NC1c1ccc([N+](=O)[O-])cc1 + [H] | 372 |
| C-H | C=C(C)C1N[C]1c1ccc([N+](=O)[O-])cc1 + [H] | 395 |
| C-H | C=C(C)[C]1NC1c1ccc([N+](=O)[O-])cc1 + [H] | 398 |
| N-H | C=C(C)C1[N]C1c1ccc([N+](=O)[O-])cc1 + [H] | 402 |
| C-C | C=[C]C1NC1c1ccc([N+](=O)[O-])cc1 + [CH3] | 416 |
| C-C | C=[C]C + O=[N+]([O-])c1ccc(C2[CH]N2)cc1 | 445 |
| C-C | C=C(C)C1[CH]N1 + O=[N+]([O-])c1cc[c]cc1 | 469 |
| C-H | [CH]=C(C)C1NC1c1ccc([N+](=O)[O-])cc1 + [H] | 471 |
| C-H | C=C(C)C1NC1c1[c]cc([N+](=O)[O-])cc1 + [H] | 475 |
| C-H | C=C(C)C1NC1c1c[c]c([N+](=O)[O-])cc1 + [H] | 483 |

**CC(C)C(C)O[N+](=O)[O-]**

| bond | radicals formed | bond dissociation enthalpy (kJ/mol) |
| --- | --- | --- |
| N-O | CC(C)C(C)[O] + O=[N+][O-] | 178 |
| C-O | C[CH]C(C)C + [O][N+](=O)[O-] | 354 |
| C-C | [CH3] + C[CH]C(C)O[N+](=O)[O-] | 370 |
| C-H | C[C](C)C(C)O[N+](=O)[O-] + [H] | 406 |
| C-H | [CH2]C(C)C(C)O[N+](=O)[O-] + [H] | 427 |
| C-H | [CH2]C(O[N+](=O)[O-])C(C)C + [H] | 428 |

**CC(=O)CNC(=O)CC(C)C**

| bond | radicals formed | bond dissociation enthalpy (kJ/mol) |
| --- | --- | --- |
| C-C | C[C]=O + [CH2]NC(=O)CC(C)C | 329 |
| C-H | CC(=O)[CH]NC(=O)CC(C)C + [H] | 341 |
| C-C | [CH2]C(=O)NCC(C)=O + C[CH]C | 356 |
| C-C | [CH3] + CC(C)CC(=O)NC[C]=O | 367 |
| C-C | C[CH]CC(=O)NCC(C)=O + [CH3] | 372 |
| C-C | CC(=O)CN[C]=O + [CH2]C(C)C | 373 |
| C-N | [CH2]C(C)=O + CC(C)CC([NH])=O | 385 |
| C-H | CC(=O)CNC(=O)[CH]C(C)C + [H] | 397 |
| C-H | [CH2]C(=O)CNC(=O)CC(C)C + [H] | 403 |
| C-H | C[C](C)CC(=O)NCC(C)=O + [H] | 407 |
| C-N | CC(=O)C[NH] + CC(C)C[C]=O | 410 |
| C-H | [CH2]C(C)CC(=O)NCC(C)=O + [H] | 426 |
| N-H | CC(=O)C[N]C(=O)CC(C)C + [H] | 460 |

**CC(=O)NCC(=O)c1ccc(Cl)cc1**

| bond | radicals formed | bond dissociation enthalpy (kJ/mol) |
| --- | --- | --- |
| C-C | [CH2]NC(C)=O + O=[C]c1ccc(Cl)cc1 | 333 |
| C-H | CC(=O)N[CH]C(=O)c1ccc(Cl)cc1 + [H] | 338 |
| C-C | [CH3] + O=[C]NCC(=O)c1ccc(Cl)cc1 | 374 |
| C-N | CC([NH])=O + [CH2]C(=O)c1ccc(Cl)cc1 | 384 |
| C-Cl | CC(=O)NCC(=O)c1cc[c]cc1 + [Cl] | 405 |
| C-N | C[C]=O + [NH]CC(=O)c1ccc(Cl)cc1 | 409 |
| C-H | [CH2]C(=O)NCC(=O)c1ccc(Cl)cc1 + [H] | 412 |
| C-C | CC(=O)NC[C]=O + Clc1cc[c]cc1 | 424 |
| N-H | CC(=O)[N]CC(=O)c1ccc(Cl)cc1 + [H] | 457 |
| C-H | CC(=O)NCC(=O)c1[c]cc(Cl)cc1 + [H] | 470 |
| C-H | CC(=O)NCC(=O)c1c[c]c(Cl)cc1 + [H] | 480 |

**C=CCC(C)(C)C(F)(F)F**

| bond | radicals formed | bond dissociation enthalpy (kJ/mol) |
| --- | --- | --- |
| C-C | [CH2]C=C + C[C](C)C(F)(F)F | 307 |
| C-H | C=C[CH]C(C)(C)C(F)(F)F + [H] | 360 |
| C-C | C=CC[C](C)C(F)(F)F + [CH3] | 373 |
| C-C | C=CC[C](C)C + F[C](F)F | 412 |
| C-C | [CH]=C + [CH2]C(C)(C)C(F)(F)F | 422 |
| C-H | [CH2]C(C)(CC=C)C(F)(F)F + [H] | 430 |
| C-H | C=[C]CC(C)(C)C(F)(F)F + [H] | 450 |
| C-H | [CH]=CCC(C)(C)C(F)(F)F + [H] | 466 |
| C-F | C=CCC(C)(C)[C](F)F + [F] | 534 |

**CS(=O)(=O)CCCCCC(F)(F)F**

| bond | radicals formed | bond dissociation enthalpy (kJ/mol) |
| --- | --- | --- |
| C-S | [CH3] + O=[S](=O)CCCCCC(F)(F)F | 298 |
| C-S | C[S](=O)=O + [CH2]CCCCC(F)(F)F | 300 |
| C-C | [CH2]CS(C)(=O)=O + [CH2]CCC(F)(F)F | 369 |
| C-C | [CH2]CCS(C)(=O)=O + [CH2]CC(F)(F)F | 376 |
| C-C | [CH2]S(C)(=O)=O + [CH2]CCCC(F)(F)F | 385 |
| C-C | [CH2]CCCS(C)(=O)=O + [CH2]C(F)(F)F | 388 |
| C-H | CS(=O)(=O)C[CH]CCCC(F)(F)F + [H] | 407 |
| C-H | CS(=O)(=O)CCC[CH]CC(F)(F)F + [H] | 408 |
| C-H | CS(=O)(=O)[CH]CCCCC(F)(F)F + [H] | 415 |
| C-H | CS(=O)(=O)CC[CH]CCC(F)(F)F + [H] | 416 |
| C-C | [CH2]CCCCS(C)(=O)=O + F[C](F)F | 424 |
| C-H | CS(=O)(=O)CCCC[CH]C(F)(F)F + [H] | 427 |
| C-H | [CH2]S(=O)(=O)CCCCCC(F)(F)F + [H] | 438 |
| C-F | CS(=O)(=O)CCCCC[C](F)F + [F] | 534 |

**CP(C)C1CC1C(F)(F)F**

| bond | radicals formed | bond dissociation enthalpy (kJ/mol) |
| --- | --- | --- |
| C-P | [CH3] + C[P]C1CC1C(F)(F)F | 315 |
| C-P | C[P]C + FC(F)(F)C1[CH]C1 | 352 |
| C-H | [CH2]P(C)C1CC1C(F)(F)F + [H] | 410 |
| C-H | CP(C)[C]1CC1C(F)(F)F + [H] | 425 |
| C-H | CP(C)C1[CH]C1C(F)(F)F + [H] | 459 |
| C-C | CP(C)C1[CH]C1 + F[C](F)F | 459 |
| C-H | CP(C)C1C[C]1C(F)(F)F + [H] | 461 |
| C-F | CP(C)C1CC1[C](F)F + [F] | 529 |

**O=C(CCCl)C(O)S**

| bond | radicals formed | bond dissociation enthalpy (kJ/mol) |
| --- | --- | --- |
| C-S | O=C([CH]O)CCCl + [SH] | 234 |
| C-C | O=[C]CCCl + O[CH]S | 328 |
| C-O | O=C([CH]S)CCCl + [OH] | 328 |
| C-H | O=C(CCCl)[C](O)S + [H] | 334 |
| C-C | [CH2]C(=O)C(O)S + [CH2]Cl | 342 |
| C-Cl | [CH2]CC(=O)C(O)S + [Cl] | 350 |
| C-C | O=[C]C(O)S + [CH2]CCl | 362 |
| S-H | O=C(CCCl)C(O)[S] + [H] | 366 |
| C-H | O=C([CH]CCl)C(O)S + [H] | 387 |
| C-H | O=C(C[CH]Cl)C(O)S + [H] | 408 |
| O-H | [O]C(S)C(=O)CCCl + [H] | 443 |